Heats of reaction, calculated (gas phase, 298.15 K, ±0.03 eV)

reaction	reaction enthalpy (eV)	ΔG (eV)
COc1csc(CN)n1 + chlorine, ClCl -> COc1csc(C(N)Cl)n1 + hydrogen chloride, Cl	-1.446	-1.416
COc1csc(CN)n1 + chlorine, ClCl -> COc1nc(CN)sc1Cl + hydrogen chloride, Cl	-1.050	-1.046
COc1csc(CO)n1 -> COc1csc(C=O)n1 + hydrogen, [H][H]	0.678	0.302
COc1csc(CO)n1 + chlorine, ClCl -> COc1csc(C(O)Cl)n1 + hydrogen chloride, Cl	-1.398	-1.373
COc1csc(Cl)n1 + nitric acid, O[N+](=O)[O-] -> COc1nc(Cl)sc1[N+](=O)[O-] + water, O	-1.014	-0.949
COc1csc(Cl)n1 + chlorine, ClCl -> ClCOc1csc(Cl)n1 + hydrogen chloride, Cl	-1.295	-1.254
COc1csc(OC)n1 + chlorine, ClCl -> COc1nc(OC)c(Cl)s1 + hydrogen chloride, Cl	-1.014	-1.024
COc1csc(OC)n1 + nitric acid, O[N+](=O)[O-] -> COc1nc(OC)c([N+](=O)[O-])s1 + water, O	-1.111	-1.066
COc1nc(Br)cs1 + nitric acid, O[N+](=O)[O-] -> COc1nc(Br)c([N+](=O)[O-])s1 + water, O	-0.963	-0.904
COc1nc(Br)cs1 + chlorine, ClCl -> ClCOc1nc(Br)cs1 + hydrogen chloride, Cl	-1.207	-1.177
COc1nc(C)cs1 + chlorine, ClCl -> Cc1csc(OCCl)n1 + hydrogen chloride, Cl	-1.235	-1.211
COc1nc(C)cs1 + chlorine, ClCl -> COc1nc(CCl)cs1 + hydrogen chloride, Cl	-1.134	-1.115
COc1nc(CO)cs1 + nitric acid, O[N+](=O)[O-] -> COc1nc(CO)c([N+](=O)[O-])s1 + water, O	-1.121	-1.033